# Conformers, calculated (isolated molecules, atoms numbered as in the SMILES, hydrogens last, machine-learned potential, ±0.1 kcal/mol)

## CO[C@]1(N(C)[C@@H](C=O)C(C)C)[C@H](F)C[C@H]2[C@@H](S)[C@H](O)COC[C@H]21

conformer: shape | relative energy (kcal/mol)
1: C1-O2-C3-N4 64°; O2-C3-N4-C5 -154°; C3-N4-C6-C7 85°; N4-C6-C7-O8 -116°; N4-C6-C9-C10 172° | 0.00
2: C1-O2-C3-N4 -65°; O2-C3-N4-C5 87°; C3-N4-C6-C7 100°; N4-C6-C7-O8 -2°; N4-C6-C9-C10 57° | 1.27
3: C1-O2-C3-N4 -98°; O2-C3-N4-C5 60°; C3-N4-C6-C7 96°; N4-C6-C7-O8 133°; N4-C6-C9-C10 69° | 1.31
4: C1-O2-C3-N4 68°; O2-C3-N4-C5 -150°; C3-N4-C6-C7 120°; N4-C6-C7-O8 -14°; N4-C6-C9-C10 -65° | 1.76
5: C1-O2-C3-N4 84°; O2-C3-N4-C5 -107°; C3-N4-C6-C7 -72°; N4-C6-C7-O8 -84°; N4-C6-C9-C10 -177° | 5.10

## CO[C@]1(N(C)[C@@H](C=O)C(C)C)[C@H](F)C[C@H]2[C@@H](S)[C@@H](O)COC[C@H]21

1: C1-O2-C3-N4 84°; O2-C3-N4-C5 -105°; C3-N4-C6-C7 138°; N4-C6-C7-O8 2°; N4-C6-C9-C10 -93° | 0.00
2: C1-O2-C3-N4 123°; O2-C3-N4-C5 62°; C3-N4-C6-C7 71°; N4-C6-C7-O8 -134°; N4-C6-C9-C10 44° | 1.12
3: C1-O2-C3-N4 56°; O2-C3-N4-C5 63°; C3-N4-C6-C7 75°; N4-C6-C7-O8 -146°; N4-C6-C9-C10 -68° | 1.91
4: C1-O2-C3-N4 74°; O2-C3-N4-C5 53°; C3-N4-C6-C7 111°; N4-C6-C7-O8 146°; N4-C6-C9-C10 69° | 2.15
5: C1-O2-C3-N4 -180°; O2-C3-N4-C5 50°; C3-N4-C6-C7 66°; N4-C6-C7-O8 -156°; N4-C6-C9-C10 173° | 2.73